Reaction thermochemistry, calculated (gas phase, 298.15 K, ±2 to 4 kJ/mol)

| reaction | type | reaction enthalpy (kJ/mol) | ΔG (kJ/mol) | log10 K |
| --- | --- | --- | --- | --- |
| COCN1CC1C1CC1 + ClCl (chlorine) -> COCN1CC1(Cl)C1CC1 + Cl (hydrogen chloride) | chlorination of a saturated carbon | -125 | -122 | 21.4 |
| COCN1CC1C1CC1 + [H][H] (hydrogen) -> COCN1CC1C(C)C | opening of the three-membered ring with hydrogen | -158 | -125 | 21.9 |
| COCN1CC1C1CC1 + ClCl (chlorine) -> COCN1CC1C1(Cl)CC1 + Cl (hydrogen chloride) | chlorination of a saturated carbon | -126 | -123 | 21.6 |
| COCN1CC1C1CC1 + [H][H] (hydrogen) -> CCCC1CN1COC | opening of the three-membered ring with hydrogen | -150 | -119 | 20.8 |
| O=CCC=CCF + [H][H] (hydrogen) -> O=CCCCCF | hydrogenation of the C=C bond | -130 | -91 | 16.0 |
| O=CCC=CCF + Cl (hydrogen chloride) -> O=CCCC(Cl)CF | addition of hydrogen chloride to the C=C bond | -72 | -24 | 4.1 |
| O=CCC=CCF + Br (hydrogen bromide) -> O=CCC(Br)CCF | addition of hydrogen bromide to the C=C bond | -78 | -30 | 5.2 |
| O=CCC=CCF + C#N (hydrogen cyanide) -> N#CC(O)CC=CCF | addition of hydrogen cyanide to the carbonyl group | -58 | -10 | 1.8 |
| O=CCC=CCF + ClCl (chlorine) -> O=CCC=CC(F)Cl + Cl (hydrogen chloride) | chlorination of a saturated carbon | -130 | -127 | 22.2 |
| O=CCC=CCF + CN (methylamine) -> CN=CCC=CCF + O (water) | imine formation with methylamine | -22 | -17 | 2.9 |
| O=CCC=CCF + CO (methanol) -> COC(O)CC=CCF | addition of methanol to the carbonyl group | -58 | -3 | 0.6 |
| O=CCC=CCF + Br (hydrogen bromide) -> O=CCCC(Br)CF | addition of hydrogen bromide to the C=C bond | -80 | -32 | 5.6 |
| CSc1ccc(S(C)(=O)=O)[nH]1 + OO (hydrogen peroxide) -> CS(=O)c1ccc(S(C)(=O)=O)[nH]1 + O (water) | oxidation of the sulfur atom with hydrogen peroxide | -206 | -199 | 34.8 |
| CSc1ccc(S(C)(=O)=O)[nH]1 + ClCl (chlorine) -> CSc1[nH]c(S(C)(=O)=O)cc1Cl + Cl (hydrogen chloride) | chlorination of the aromatic ring | -113 | -110 | 19.3 |
| CSc1ccc(S(C)(=O)=O)[nH]1 + O[N+](=O)[O-] (nitric acid) -> CSc1[nH]c(S(C)(=O)=O)cc1[N+](=O)[O-] + O (water) | nitration of the aromatic ring with nitric acid | -114 | -106 | 18.6 |
| CSc1ccc(S(C)(=O)=O)[nH]1 + O[N+](=O)[O-] (nitric acid) -> CSc1cc([N+](=O)[O-])c(S(C)(=O)=O)[nH]1 + O (water) | nitration of the aromatic ring with nitric acid | -110 | -102 | 17.9 |
| CSc1ccc(S(C)(=O)=O)[nH]1 + ClCl (chlorine) -> CSc1cc(Cl)c(S(C)(=O)=O)[nH]1 + Cl (hydrogen chloride) | chlorination of the aromatic ring | -109 | -106 | 18.6 |
| CSc1ccc(S(C)(=O)=O)[nH]1 + ClCl (chlorine) -> CSc1ccc(S(=O)(=O)CCl)[nH]1 + Cl (hydrogen chloride) | chlorination of a saturated carbon | -98 | -95 | 16.7 |
| CSc1ccc(S(C)(=O)=O)[nH]1 + ClCl (chlorine) -> CS(=O)(=O)c1ccc(SCCl)[nH]1 + Cl (hydrogen chloride) | chlorination of a saturated carbon | -114 | -110 | 19.2 |
| O=CC(Cc1ccc(Cl)cc1)c1ccco1 + ClCl (chlorine) -> O=CC(Cl)(Cc1ccc(Cl)cc1)c1ccco1 + Cl (hydrogen chloride) | chlorination of a saturated carbon | -117 | -113 | 19.8 |
| O=CC(Cc1ccc(Cl)cc1)c1ccco1 + C#N (hydrogen cyanide) -> N#CC(O)C(Cc1ccc(Cl)cc1)c1ccco1 | addition of hydrogen cyanide to the carbonyl group | -60 | -11 | 1.9 |
| O=CC(Cc1ccc(Cl)cc1)c1ccco1 + OO (hydrogen peroxide) -> O=C(O)C(Cc1ccc(Cl)cc1)c1ccco1 + O (water) | oxidation of the C(=O)-H group with hydrogen peroxide | -365 | -359 | 62.8 |
| O=CC(Cc1ccc(Cl)cc1)c1ccco1 + NO (hydroxylamine) -> ON=CC(Cc1ccc(Cl)cc1)c1ccco1 + O (water) | oxime formation | -53 | -47 | 8.2 |
| O=CC(Cc1ccc(Cl)cc1)c1ccco1 + ClCl (chlorine) -> O=CC(Cc1ccc(Cl)cc1Cl)c1ccco1 + Cl (hydrogen chloride) | chlorination of the aromatic ring | -124 | -120 | 21.1 |
| O=CC(Cc1ccc(Cl)cc1)c1ccco1 + O[N+](=O)[O-] (nitric acid) -> O=CC(Cc1ccc(Cl)c([N+](=O)[O-])c1)c1ccco1 + O (water) | nitration of the aromatic ring with nitric acid | -100 | -93 | 16.2 |
| O=CC(Cc1ccc(Cl)cc1)c1ccco1 + CO (methanol) -> COC(O)C(Cc1ccc(Cl)cc1)c1ccco1 | addition of methanol to the carbonyl group | -54 | 3 | -0.5 |
| O=CC(Cc1ccc(Cl)cc1)c1ccco1 + [H][H] (hydrogen) -> OCC(Cc1ccc(Cl)cc1)c1ccco1 | hydrogenation of the C=O bond | -78 | -41 | 7.1 |
| NC1CCN(S)C(=O)C1 + ClCl (chlorine) -> NC1(Cl)CCN(S)C(=O)C1 + Cl (hydrogen chloride) | chlorination of a saturated carbon | -152 | -148 | 26.0 |
| CN(C)N1CCC(C2CC2)CC1 + ClCl (chlorine) -> CN(C)N1CCC(C2CC2)CC1Cl + Cl (hydrogen chloride) | chlorination of a saturated carbon | -178 | -176 | 30.9 |
| CN(C)N1CCC(C2CC2)CC1 + [H][H] (hydrogen) -> CCCC1CCN(N(C)C)CC1 | opening of the three-membered ring with hydrogen | -172 | -139 | 24.3 |
| CN(C)N1CCC(C2CC2)CC1 + ClCl (chlorine) -> CN(C)N1CCC(C2CC2Cl)CC1 + Cl (hydrogen chloride) | chlorination of a saturated carbon | -144 | -143 | 25.1 |
| CN(C)N1CCC(C2CC2)CC1 + [H][H] (hydrogen) -> CC(C)C1CCN(N(C)C)CC1 | opening of the three-membered ring with hydrogen | -175 | -142 | 25.0 |
| CC(CO)P(C)(C)=O -> CC(C=O)P(C)(C)=O + [H][H] (hydrogen) | loss of hydrogen from the alcohol | 85 | 44 | -7.7 |
| CC(CO)P(C)(C)=O + C (methane) -> CC (ethane) + CP(C)(=O)CCO | exchange of groups with methane | 13 | 8 | -1.4 |
| CC(CO)P(C)(C)=O + C (methane) -> CCO (ethanol) + CCP(C)(C)=O | exchange of groups with methane | 27 | 13 | -2.3 |
| CC(CO)P(C)(C)=O + ClCl (chlorine) -> CP(C)(=O)C(CO)CCl + Cl (hydrogen chloride) | chlorination of a saturated carbon | -115 | -111 | 19.5 |
| CC(CO)P(C)(C)=O + ClCl (chlorine) -> CC(CO)P(C)(=O)CCl + Cl (hydrogen chloride) | chlorination of a saturated carbon | -103 | -100 | 17.5 |
| CC(CO)P(C)(C)=O -> C=C(C)P(C)(C)=O + O (water) | loss of water | 45 | -6 | 1.0 |
| CC(=O)OC1CC1=O + ClCl (chlorine) -> CC(=O)OC1(Cl)CC1=O + Cl (hydrogen chloride) | chlorination of a saturated carbon | -110 | -107 | 18.7 |
| CC(=O)OC1CC1=O + C (methane) -> CC (ethane) + O=COC1CC1=O | exchange of groups with methane | 44 | 43 | -7.6 |
| CC(=O)OC1CC1=O + [H][H] (hydrogen) -> CC(=O)OC1CC1O | hydrogenation of the C=O bond | -140 | -102 | 17.8 |
| CC(=O)OC1CC1=O + ClCl (chlorine) -> CC(=O)OC1C(=O)C1Cl + Cl (hydrogen chloride) | chlorination of a saturated carbon | -103 | -99 | 17.3 |
| CC(=O)OC1CC1=O + C#N (hydrogen cyanide) -> CC(=O)OC1CC1(O)C#N | addition of hydrogen cyanide to the carbonyl group | -128 | -78 | 13.7 |
| CC(=O)OC1CC1=O + CO (methanol) -> COC1(O)CC1OC(C)=O | addition of methanol to the carbonyl group | -109 | -51 | 9.0 |
| CC(=O)OC1CC1=O + NO (hydroxylamine) -> CC(=O)OC1CC1=NO + O (water) | oxime formation | -57 | -47 | 8.2 |
| CC(=O)OC1CC1=O + O (water) -> CC(=O)O (acetic acid) + O=C1CC1O | hydrolysis of the C(=O)-O bond | 7 | 2 | -0.3 |